## Effects of one substituent (calculated, isolated molecules, 298.15 K, from a machine-learned potential, ±2 kJ/mol)

### Bond dissociation enthalpy

| substituent | molecule | product | bond dissociation enthalpy (kJ/mol) |
| --- | --- | --- | --- |
| dimethylamino | CN(C)c1ccc2c(F)c[nH]c2c1 | CN(C)c1ccc2c(F)[c][nH]c2c1 + [H] | 488 |
| amino | Nc1ccc2c(F)c[nH]c2c1 | Nc1ccc2c(F)[c][nH]c2c1 + [H] | 491 |
| hydroxy | Oc1ccc2c(F)c[nH]c2c1 | Oc1ccc2c(F)[c][nH]c2c1 + [H] | 498 |
| methoxy | COc1ccc2c(F)c[nH]c2c1 | COc1ccc2c(F)[c][nH]c2c1 + [H] | 498 |
| acetamido | CC(=O)Nc1ccc2c(F)c[nH]c2c1 | CC(=O)Nc1ccc2c(F)[c][nH]c2c1 + [H] | 501 |
| isopropyl | CC(C)c1ccc2c(F)c[nH]c2c1 | CC(C)c1ccc2c(F)[c][nH]c2c1 + [H] | 503 |
| hydroxymethyl | OCc1ccc2c(F)c[nH]c2c1 | OCc1ccc2c(F)[c][nH]c2c1 + [H] | 504 |
| cyclopropyl | Fc1c[nH]c2cc(C3CC3)ccc12 | Fc1[c][nH]c2cc(C3CC3)ccc12 + [H] | 505 |
| aminomethyl | NCc1ccc2c(F)c[nH]c2c1 | NCc1ccc2c(F)[c][nH]c2c1 + [H] | 505 |
| tert-butyl | CC(C)(C)c1ccc2c(F)c[nH]c2c1 | CC(C)(C)c1ccc2c(F)[c][nH]c2c1 + [H] | 505 |
| ethyl | CCc1ccc2c(F)c[nH]c2c1 | CCc1ccc2c(F)[c][nH]c2c1 + [H] | 505 |
| methyl | Cc1ccc2c(F)c[nH]c2c1 | Cc1ccc2c(F)[c][nH]c2c1 + [H] | 505 |
| benzyl | Fc1c[nH]c2cc(Cc3ccccc3)ccc12 | Fc1[c][nH]c2cc(Cc3ccccc3)ccc12 + [H] | 505 |
| phenyl | Fc1c[nH]c2cc(-c3ccccc3)ccc12 | Fc1[c][nH]c2cc(-c3ccccc3)ccc12 + [H] | 505 |
| ethynyl | C#Cc1ccc2c(F)c[nH]c2c1 | C#Cc1ccc2c(F)[c][nH]c2c1 + [H] | 506 |
| H | Fc1c[nH]c2ccccc12 | Fc1[c][nH]c2ccccc12 + [H] | 506 |
| acetoxy | CC(=O)Oc1ccc2c(F)c[nH]c2c1 | CC(=O)Oc1ccc2c(F)[c][nH]c2c1 + [H] | 506 |
| vinyl | C=Cc1ccc2c(F)c[nH]c2c1 | C=Cc1ccc2c(F)[c][nH]c2c1 + [H] | 506 |
| mercapto | Fc1c[nH]c2cc(S)ccc12 | Fc1[c][nH]c2cc(S)ccc12 + [H] | 506 |
| methylthio | CSc1ccc2c(F)c[nH]c2c1 | CSc1ccc2c(F)[c][nH]c2c1 + [H] | 506 |
| acetyl | CC(=O)c1ccc2c(F)c[nH]c2c1 | CC(=O)c1ccc2c(F)[c][nH]c2c1 + [H] | 507 |
| methoxycarbonyl | COC(=O)c1ccc2c(F)c[nH]c2c1 | COC(=O)c1ccc2c(F)[c][nH]c2c1 + [H] | 507 |
| carbamoyl | NC(=O)c1ccc2c(F)c[nH]c2c1 | NC(=O)c1ccc2c(F)[c][nH]c2c1 + [H] | 507 |
| fluoro | Fc1ccc2c(F)c[nH]c2c1 | Fc1ccc2c(F)[c][nH]c2c1 + [H] | 507 |
| chloro | Fc1c[nH]c2cc(Cl)ccc12 | Fc1[c][nH]c2cc(Cl)ccc12 + [H] | 507 |
| carboxy | O=C(O)c1ccc2c(F)c[nH]c2c1 | O=C(O)c1ccc2c(F)[c][nH]c2c1 + [H] | 507 |
| formyl | O=Cc1ccc2c(F)c[nH]c2c1 | O=Cc1ccc2c(F)[c][nH]c2c1 + [H] | 507 |
| bromo | Fc1c[nH]c2cc(Br)ccc12 | Fc1[c][nH]c2cc(Br)ccc12 + [H] | 507 |
| methylsulfonyl | CS(=O)(=O)c1ccc2c(F)c[nH]c2c1 | CS(=O)(=O)c1ccc2c(F)[c][nH]c2c1 + [H] | 508 |
| trifluoromethyl | Fc1c[nH]c2cc(C(F)(F)F)ccc12 | Fc1[c][nH]c2cc(C(F)(F)F)ccc12 + [H] | 508 |
| nitro | O=[N+]([O-])c1ccc2c(F)c[nH]c2c1 | O=[N+]([O-])c1ccc2c(F)[c][nH]c2c1 + [H] | 508 |

### Deprotonation enthalpy

| substituent | molecule | product | deprotonation enthalpy (kJ/mol) |
| --- | --- | --- | --- |
| nitro | O=[N+]([O-])CNS(=O)(=O)c1cccc(Cl)c1 | O=[N+]([O-])[CH-]NS(=O)(=O)c1cccc(Cl)c1 | 1405 |
| formyl | O=CCNS(=O)(=O)c1cccc(Cl)c1 | O=C[CH-]NS(=O)(=O)c1cccc(Cl)c1 | 1412 |
| acetyl | CC(=O)CNS(=O)(=O)c1cccc(Cl)c1 | CC(=O)[CH-]NS(=O)(=O)c1cccc(Cl)c1 | 1435 |
| carboxy | O=C(O)CNS(=O)(=O)c1cccc(Cl)c1 | O=C(O)[CH-]NS(=O)(=O)c1cccc(Cl)c1 | 1440 |
| methoxycarbonyl | COC(=O)CNS(=O)(=O)c1cccc(Cl)c1 | COC(=O)[CH-]NS(=O)(=O)c1cccc(Cl)c1 | 1451 |
| methylsulfonyl | CS(=O)(=O)CNS(=O)(=O)c1cccc(Cl)c1 | CS(=O)(=O)[CH-]NS(=O)(=O)c1cccc(Cl)c1 | 1462 |
| cyano | N#CCNS(=O)(=O)c1cccc(Cl)c1 | N#C[CH-]NS(=O)(=O)c1cccc(Cl)c1 | 1462 |
| carbamoyl | NC(=O)CNS(=O)(=O)c1cccc(Cl)c1 | NC(=O)[CH-]NS(=O)(=O)c1cccc(Cl)c1 | 1469 |

### Proton affinity

| substituent | molecule | product | proton affinity (kJ/mol) |
| --- | --- | --- | --- |
| trifluoromethyl | O=C(COc1ccccc1)C(F)(F)F | [OH+]=C(COc1ccccc1)C(F)(F)F | 755 |
| carboxy | O=C(O)C(=O)COc1ccccc1 | O=C(O)C(=[OH+])COc1ccccc1 | 780 |
| H | O=CCOc1ccccc1 | [OH+]=CCOc1ccccc1 | 799 |
| acetyl | CC(=O)C(=O)COc1ccccc1 | CC(=O)C(=[OH+])COc1ccccc1 | 802 |
| fluoromethyl | O=C(CF)COc1ccccc1 | [OH+]=C(CF)COc1ccccc1 | 814 |
| mercapto | O=C(S)COc1ccccc1 | [OH+]=C(S)COc1ccccc1 | 820 |
| phenyl | O=C(COc1ccccc1)c1ccccc1 | [OH+]=C(COc1ccccc1)c1ccccc1 | 848 |
| methylthio | CSC(=O)COc1ccccc1 | CSC(=[OH+])COc1ccccc1 | 849 |
| vinyl | C=CC(=O)COc1ccccc1 | C=CC(=[OH+])COc1ccccc1 | 855 |